# Calculated reaction enthalpies from bond strengths (isolated molecules, 298.15 K, bond dissociation enthalpies in kJ/mol, from a machine-learned potential, ±1.9 kJ/mol)

O=CC=CC=O + ClCl → O=CC=CCl + O=CCl; broken C-C in O=CC=CC=O 400.7, Cl-Cl in ClCl 242.0; formed C-Cl in O=CC=CCl 397.8, C-Cl in O=CCl 347.1; ΔH 642.7 - 744.9 = -102.2 kJ/mol

BrCC=CC1CC1 + O → OCC=CC1CC1 + Br; broken C-Br in BrCC=CC1CC1 228.9, O-H in O 496.4; formed C-O in OCC=CC1CC1 323.4, Br-H in Br 364.7; ΔH 725.3 - 688.1 = 37.2 kJ/mol

BrCC=Cc1ccco1 + C → CC=Cc1ccco1 + CBr; broken C-C in BrCC=Cc1ccco1 431.0, C-H in C 438.0; formed C-C in CC=Cc1ccco1 433.0, C-H in CBr 420.9; ΔH 869.0 - 853.9 = 15.1 kJ/mol

CC=CCBr + C → CCBr + C=CC; broken C-C in CC=CCBr 424.1, C-H in C 438.0; formed C-C in CCBr 377.6, C-H in C=CC 465.2; ΔH 862.1 - 842.8 = 19.3 kJ/mol